## Computed bonds broken and formed (isolated molecules, 298.15 K, bond dissociation enthalpies in kJ/mol, ±2 kJ/mol)

NC(=O)C(N)C(=O)OCF + S (hydrogen sulfide) → NC(S)C(=O)OCF + NC=O (formamide)
Broken: C-C in NC(=O)C(N)C(=O)OCF 281, S-H in S (hydrogen sulfide) 380
Formed: C-S in NC(S)C(=O)OCF 227, C-H in NC=O (formamide) 393
ΔH = 661 - 620 = 41 kJ/mol

O=CCS(=O)(=O)NCCc1ccccc1 + O (water) → O=CO (formic acid) + CS(=O)(=O)NCCc1ccccc1
Broken: C-C in O=CCS(=O)(=O)NCCc1ccccc1 350, O-H in O (water) 496
Formed: C-O in O=CO (formic acid) 457, C-H in CS(=O)(=O)NCCc1ccccc1 437
ΔH = 846 - 894 = -48 kJ/mol

C=Cc1cncc(C(=O)OC)c1 + Cl (hydrogen chloride) → C=Cc1cnc(Cl)c(C(=O)OC)c1 + [H][H] (hydrogen)
Broken: C-H in C=Cc1cncc(C(=O)OC)c1 454, Cl-H in Cl (hydrogen chloride) 431
Formed: C-Cl in C=Cc1cnc(Cl)c(C(=O)OC)c1 372, H-H in [H][H] (hydrogen) 435
ΔH = 885 - 807 = 78 kJ/mol

O=C(O)C(=O)c1ccc(F)cc1 + Cl (hydrogen chloride) → O=C(O)C(=O)c1ccc(F)c(Cl)c1 + [H][H] (hydrogen)
Broken: C-H in O=C(O)C(=O)c1ccc(F)cc1 484, Cl-H in Cl (hydrogen chloride) 431
Formed: C-Cl in O=C(O)C(=O)c1ccc(F)c(Cl)c1 403, H-H in [H][H] (hydrogen) 435
ΔH = 915 - 838 = 77 kJ/mol